Tautomers (calculated, isolated molecules, 298.15 K, ±0.7 kcal/mol):

tautomer A	tautomer B	ΔH (A to B) (kcal/mol)	ΔG (A to B) (kcal/mol)
COC(=O)COc1cccc(C(N)=O)c1	COC(O)=COc1cccc(C(=N)O)c1	36.3	36.7
COC(=O)COc1cccc(C(N)=O)c1	COC(=O)COc1cccc(C(=N)O)c1	12.5	12.8
COC(=O)COc1cccc(C(N)=O)c1	COC(O)=COc1cccc(C(N)=O)c1	25.1	25.3
COC(=O)COc1cccc(CO)c1	COC(O)=COc1cccc(CO)c1	26.1	25.6